Conformers, calculated (gas phase, atoms numbered as in the SMILES, hydrogens last, machine-learned potential, ±0.1 kcal/mol)

CC(=O)[C@H](C)[C@H]1COc2nnc(S(N)(=O)=O)nc2C1:

conformer,shape,energy above the lowest (kcal/mol)
1,C1-C2-C4-C5 -87°; C2-C4-C6-C7 171°; N11-C12-S13-N14 -1°; C12-S13-N14-H30 -64°,0.00
2,C1-C2-C4-C5 -78°; C2-C4-C6-C7 79°; N11-C12-S13-N14 -3°; C12-S13-N14-H30 -66°,1.86
3,C1-C2-C4-C5 -88°; C2-C4-C6-C7 172°; N11-C12-S13-N14 -30°; C12-S13-N14-H30 97°,2.32
4,C1-C2-C4-C5 -88°; C2-C4-C6-C7 178°; N11-C12-S13-N14 -120°; C12-S13-N14-H30 -108°,3.70
5,C1-C2-C4-C5 -54°; C2-C4-C6-C7 -60°; N11-C12-S13-N14 -32°; C12-S13-N14-H30 -131°,3.96

CC(=O)[C@H](C)[C@@H]1COc2nnc(S(N)(=O)=O)nc2C1:

conformer,shape,energy above the lowest (kcal/mol)
1,C1-C2-C4-C5 -86°; C2-C4-C6-C7 -62°; N11-C12-S13-N14 8°; C12-S13-N14-H30 68°,0.00
2,C1-C2-C4-C5 -87°; C2-C4-C6-C7 65°; N11-C12-S13-N14 -6°; C12-S13-N14-H30 -66°,0.48
3,C1-C2-C4-C5 -69°; C2-C4-C6-C7 64°; N11-C12-S13-N14 -12°; C12-S13-N14-H30 -69°,0.76
4,C1-C2-C4-C5 -86°; C2-C4-C6-C7 -64°; N11-C12-S13-N14 -30°; C12-S13-N14-H30 98°,2.47
5,C1-C2-C4-C5 -87°; C2-C4-C6-C7 -64°; N11-C12-S13-N14 -121°; C12-S13-N14-H30 120°,2.94

CC(=O)[C@H](C)Nc1ccccc1F:

conformer,shape,energy above the lowest (kcal/mol)
1,C1-C2-C4-C5 91°; C2-C4-N6-C7 -77°; C4-N6-C7-C8 17°,0.00
2,C1-C2-C4-C5 -55°; C2-C4-N6-C7 -148°; C4-N6-C7-C8 -18°,0.24
3,C1-C2-C4-C5 87°; C2-C4-N6-C7 -56°; C4-N6-C7-C8 -18°,0.25
4,C1-C2-C4-C5 -87°; C2-C4-N6-C7 -61°; C4-N6-C7-C8 -26°,1.26
5,C1-C2-C4-C5 168°; C2-C4-N6-C7 72°; C4-N6-C7-C8 -25°,1.66